**Bonds broken and formed, computed (gas phase, 298.15 K, bond dissociation enthalpies in kJ/mol, ±2 kJ/mol)**

CC(=O)Oc1nccc(C(C)(C)C)n1 + O (water) -> CC(=O)OO (peracetic acid) + CC(C)(C)c1ccncn1; broken O-C in CC(=O)Oc1nccc(C(C)(C)C)n1 422.5, O-H in O (water) 496.4; formed O-O in CC(=O)OO (peracetic acid) 191.6, C-H in CC(C)(C)c1ccncn1 449.4; ΔH 918.9 - 641.0 = 277.9 kJ/mol

COCCc1cccc(C(C)=O)c1 + CCl (chloromethane) -> COC (dimethyl ether) + CC(=O)c1cccc(CCCl)c1; broken O-C in COCCc1cccc(C(C)=O)c1 361.7, C-Cl in CCl (chloromethane) 349.7; formed O-C in COC (dimethyl ether) 349.5, C-Cl in CC(=O)c1cccc(CCCl)c1 356.2; ΔH 711.4 - 705.7 = 5.7 kJ/mol

C=CCC=CC(C=O)C(C)=O + F (hydrogen fluoride) -> C=CCC=CF + CC(=O)CC=O; broken C-C in C=CCC=CC(C=O)C(C)=O 376.1, F-H in F (hydrogen fluoride) 570.3; formed C-F in C=CCC=CF 519.4, C-H in CC(=O)CC=O 374.3; ΔH 946.4 - 893.7 = 52.7 kJ/mol

CC(=O)Nc1cccc(O)n1 + CCl (chloromethane) -> C (methane) + CC(=O)Nc1ccc(Cl)c(O)n1; broken H-C in CC(=O)Nc1cccc(O)n1 485.3, C-Cl in CCl (chloromethane) 349.7; formed H-C in C (methane) 438.0, C-Cl in CC(=O)Nc1ccc(Cl)c(O)n1 406.6; ΔH 835.0 - 844.6 = -9.6 kJ/mol